Calculated electron affinities of radicals (gas phase, 298.15 K, ±2 kJ/mol)

radical: anion, electron affinity (kJ/mol)
- [C]#CCc1ccc(N)cc1: [C-]#CCc1ccc(N)cc1, 279.2
- C#CCc1ccc([NH])cc1: C#CCc1ccc([NH-])cc1, 164.5
- [CH2]C(=O)NCOC(=O)c1cccc(CO)c1: [CH2-]C(=O)NCOC(=O)c1cccc(CO)c1, 188.4
- CC(=O)[N]COC(=O)c1cccc(CO)c1: CC(=O)[N-]COC(=O)c1cccc(CO)c1, 308.9
- CC(=O)NCOC(=O)c1cccc(C[O])c1: CC(=O)NCOC(=O)c1cccc(C[O-])c1, 234.4
- [CH2]C(=O)Nc1cc(C#N)ccn1: [CH2-]C(=O)Nc1cc(C#N)ccn1, 233.0
- CC(=O)[N]c1cc(C#N)ccn1: CC(=O)[N-]c1cc(C#N)ccn1, 333.2